Conformers, computed (isolated molecules, atoms numbered as in the SMILES, hydrogens last, from a machine-learned potential, ±0.4 kJ/mol)

O=[N+]([O-])[C@@H]1N[C@@H](Br)[C@@H]2NC[C@]2(O)[C@@H]1S

| conformer | shape | ΔE (kJ/mol) |
| --- | --- | --- |
| 1 | O1-N2-C4-N5 -13°; C10-C11-O12-H22 65°; C11-C13-S14-H24 -54° | 0.0 |
| 2 | O1-N2-C4-N5 -32°; C10-C11-O12-H22 -85°; C11-C13-S14-H24 -72° | 1.7 |
| 3 | O1-N2-C4-N5 -14°; C10-C11-O12-H22 -77°; C11-C13-S14-H24 -53° | 3.8 |
| 4 | O1-N2-C4-N5 -10°; C10-C11-O12-H22 64°; C11-C13-S14-H24 -84° | 10.6 |
| 5 | O1-N2-C4-N5 49°; C10-C11-O12-H22 -81°; C11-C13-S14-H24 150° | 11.6 |

O=[N+]([O-])[C@@H]1N[C@@H](Br)[C@H]2NC[C@@]2(O)[C@H]1S

| conformer | shape | ΔE (kJ/mol) |
| --- | --- | --- |
| 1 | O1-N2-C4-N5 -106°; C10-C11-O12-H22 87°; C11-C13-S14-H24 65° | 0.0 |
| 2 | O1-N2-C4-N5 -94°; C10-C11-O12-H22 89°; C11-C13-S14-H24 -147° | 0.4 |
| 3 | O1-N2-C4-N5 1°; C10-C11-O12-H22 -42°; C11-C13-S14-H24 176° | 7.2 |
| 4 | O1-N2-C4-N5 67°; C10-C11-O12-H22 -40°; C11-C13-S14-H24 -64° | 8.9 |
| 5 | O1-N2-C4-N5 87°; C10-C11-O12-H22 -171°; C11-C13-S14-H24 48°; N2 on C4 axial; Br7 on C6 equatorial; N9 on C8 axial; C10 on C11 axial; O12 on C11 axial; S14 on C13 axial; hydrogen bond O12-H···O1 1.98 Å | 10.3 |

O=[N+]([O-])[C@@H]1N[C@H](Br)[C@@H]2NC[C@@]2(O)[C@@H]1S

| conformer | shape | ΔE (kJ/mol) |
| --- | --- | --- |
| 1 | O1-N2-C4-N5 67°; C10-C11-O12-H22 -163°; C11-C13-S14-H24 -39°; hydrogen bond O12-H···O1 1.83 Å | 0.0 |
| 2 | O1-N2-C4-N5 -18°; C10-C11-O12-H22 -53°; C11-C13-S14-H24 -62°; N2 on C4 axial; Br7 on C6 axial; N9 on C8 equatorial; C10 on C11 equatorial; O12 on C11 axial; S14 on C13 equatorial | 0.4 |

O=[N+]([O-])[C@@H]1N[C@H](Br)[C@@H]2NC[C@]2(O)[C@H]1S

| conformer | shape | ΔE (kJ/mol) |
| --- | --- | --- |
| 1 | O1-N2-C4-N5 137°; C10-C11-O12-H22 48°; C11-C13-S14-H24 39° | 0.0 |
| 2 | O1-N2-C4-N5 -42°; C10-C11-O12-H22 44°; C11-C13-S14-H24 -156° | 0.2 |
| 3 | O1-N2-C4-N5 55°; C10-C11-O12-H22 -96°; C11-C13-S14-H24 -80°; N2 on C4 equatorial; Br7 on C6 equatorial; N9 on C8 axial; C10 on C11 axial; O12 on C11 axial; S14 on C13 equatorial | 4.2 |
| 4 | O1-N2-C4-N5 -114°; C10-C11-O12-H22 -75°; C11-C13-S14-H24 -130°; N2 on C4 equatorial; Br7 on C6 equatorial; N9 on C8 axial; C10 on C11 axial; O12 on C11 axial; S14 on C13 equatorial | 5.2 |
| 5 | O1-N2-C4-N5 61°; C10-C11-O12-H22 51°; C11-C13-S14-H24 51°; N2 on C4 equatorial; Br7 on C6 equatorial; N9 on C8 axial; C10 on C11 axial; O12 on C11 axial; S14 on C13 equatorial | 8.7 |

C#CC[C@@](O)(CCOC)OC

| conformer | shape | ΔE (kJ/mol) |
| --- | --- | --- |
| 1 | C2-C3-C4-O5 173°; C3-C4-O5-H15 161°; C3-C4-C6-C7 176°; C4-C6-C7-O8 62°; C6-C7-O8-C9 -176°; hydrogen bond O5-H···O8 1.89 Å | 0.0 |
| 2 | C2-C3-C4-O5 -70°; C3-C4-O5-H15 160°; C3-C4-C6-C7 175°; C4-C6-C7-O8 63°; C6-C7-O8-C9 -175°; hydrogen bond O5-H···O8 1.88 Å | 5.5 |
| 3 | C2-C3-C4-O5 50°; C3-C4-O5-H15 -46°; C3-C4-C6-C7 67°; C4-C6-C7-O8 -75°; C6-C7-O8-C9 178° | 12.4 |
| 4 | C2-C3-C4-O5 -175°; C3-C4-O5-H15 88°; C3-C4-C6-C7 -52°; C4-C6-C7-O8 -59°; C6-C7-O8-C9 177°; hydrogen bond O5-H···O8 1.92 Å | 13.4 |
| 5 | C2-C3-C4-O5 51°; C3-C4-O5-H15 -47°; C3-C4-C6-C7 -62°; C4-C6-C7-O8 79°; C6-C7-O8-C9 -180° | 14.6 |

N#CCC/C(O)=C/OC(F)(F)F

| conformer | shape | ΔE (kJ/mol) |
| --- | --- | --- |
| 1 | C2-C3-C4-C5 65°; C3-C4-C5-O6 63°; C4-C5-O6-H17 -177°; C5-C7-O8-C9 130°; C7-O8-C9-F10 58° | 0.0 |
| 2 | C2-C3-C4-C5 -179°; C3-C4-C5-O6 60°; C4-C5-O6-H17 -180°; C5-C7-O8-C9 -179°; C7-O8-C9-F10 60° | 2.8 |
| 3 | C2-C3-C4-C5 69°; C3-C4-C5-O6 176°; C4-C5-O6-H17 178°; C5-C7-O8-C9 -129°; C7-O8-C9-F10 62° | 6.3 |
| 4 | C2-C3-C4-C5 180°; C3-C4-C5-O6 -179°; C4-C5-O6-H17 180°; C5-C7-O8-C9 179°; C7-O8-C9-F10 -180° | 8.6 |
| 5 | C2-C3-C4-C5 -75°; C3-C4-C5-O6 62°; C4-C5-O6-H17 -179°; C5-C7-O8-C9 -177°; C7-O8-C9-F10 179° | 11.2 |